Electron affinities of radicals (computed, gas phase, 298.15 K, ±2 kJ/mol)

radical	anion	electron affinity (kJ/mol)
N#C[CH]C=Cc1cccc(C=O)c1	N#C[CH-]C=Cc1cccc(C=O)c1	217